Relaxed molecules, calculated positions (Å). Atoms in no particular order

27
C9H15NO2
H -1.927 3.627 1.724
H 1.362 -1.669 -4.301
H -0.234 -1.111 -3.723
H -1.334 2.695 -0.478
C -0.291 0.113 1.124
H 0.011 4.562 0.406
C -0.472 -2.209 1.778
H 0.610 0.927 -0.605
C 0.375 -1.718 -1.242
C 1.131 -1.510 0.062
O -0.788 -2.005 -1.333
C -0.666 2.437 0.335
H -0.786 2.479 2.553
C 0.580 -1.813 -3.564
N 0.301 -1.141 1.169
C -0.053 1.091 0.237
H -1.257 -2.588 1.120
H -0.926 -1.835 2.694
H -0.985 0.289 1.936
H 1.902 -0.757 -0.099
H 1.636 -2.450 0.292
H 0.197 -3.027 2.042
O 1.197 -1.574 -2.294
C 0.131 3.598 0.875
C -1.024 3.040 1.663
H 1.123 3.379 1.239
H 0.189 -2.826 -3.609

SMILES: COC(=O)CN(C)/C=C/C1CC1


21
C11H7NO2
N 4.899 -1.586 -1.540
H -2.318 -1.035 -0.161
H -0.631 -2.493 -0.933
C 0.125 -1.727 -0.835
H 2.829 1.002 -0.470
C -2.276 1.186 -0.433
C 2.423 -1.038 -0.997
C 0.743 0.530 -0.285
H -2.579 1.851 -1.220
O -2.586 2.614 2.348
C 2.067 0.244 -0.573
H -2.534 2.833 3.288
C 3.793 -1.340 -1.296
C -2.058 0.945 0.821
O -1.589 0.752 3.127
H 1.729 -3.017 -1.454
H 0.473 1.524 0.046
C 1.447 -2.026 -1.128
C -0.244 -0.450 -0.412
C -1.673 -0.163 -0.107
C -2.039 1.392 2.214

SMILES: N#Cc1ccc([C@@H]2C=C2C(=O)O)cc1